## Computed heats of reaction (gas phase, 298.15 K, machine-learned potential, ±0.03 eV)

{"reaction": "CC(C)CN=CCC(F)(F)F + methane, C ⇌ isobutane, CC(C)C + CN=CCC(F)(F)F", "type": "exchange of groups with methane", "reaction_enthalpy_ev": 0.208, "delta_g_ev": 0.121}
{"reaction": "CC(C)CN=CCC(F)(F)F + hydrogen, [H][H] ⇌ CC(C)CNCCC(F)(F)F", "type": "hydrogenation of the C=N bond", "reaction_enthalpy_ev": -0.883, "delta_g_ev": -0.503}
{"reaction": "CSCC(C)CNC(C)=O + chlorine, ClCl ⇌ CSCC(C)CNC(=O)CCl + hydrogen chloride, Cl", "type": "chlorination of a saturated carbon", "reaction_enthalpy_ev": -1.144, "delta_g_ev": -1.111}
{"reaction": "CSCC(C)CNC(C)=O + water, O ⇌ acetic acid, CC(=O)O + CSCC(C)CN", "type": "hydrolysis of the C(=O)-N bond", "reaction_enthalpy_ev": 0.301, "delta_g_ev": 0.235}
{"reaction": "CC(=O)CC(C#N)Cc1ccc(C)cc1 + methane, C ⇌ acetaldehyde, CC=O + CCC(C#N)Cc1ccc(C)cc1", "type": "exchange of groups with methane", "reaction_enthalpy_ev": 0.437, "delta_g_ev": 0.322}
{"reaction": "CC(=O)CC(C#N)Cc1ccc(C)cc1 + nitric acid, O[N+](=O)[O-] ⇌ CC(=O)CC(C#N)Cc1ccc(C)c([N+](=O)[O-])c1 + water, O", "type": "nitration of the aromatic ring with nitric acid", "reaction_enthalpy_ev": -1.203, "delta_g_ev": -1.116}